Computed geometry (isolated molecules, Å, at the energy minimum)

COC[C@H]1C(=O)NC(=O)[C@H]1CCO, C8H13NO4

Rotational constants (GHz): 1.087, 0.619, 0.498

26
COC[C@H]1C(=O)NC(=O)[C@H]1CCO
H 0.615 3.261 0.267
H 2.385 -2.244 0.804
O -0.856 -0.273 -3.342
H -1.859 -1.849 -2.629
H -0.584 0.609 -3.054
H 3.465 -0.916 0.325
C -0.971 -0.859 -0.952
O 1.586 -0.333 0.783
C -1.648 -0.827 -2.320
H 0.130 -1.658 1.413
C 2.671 -1.208 1.005
H 3.028 -1.132 2.036
C -1.053 0.440 -0.155
H 0.068 -1.164 -1.077
H -2.098 0.771 -0.167
C 0.487 -0.641 1.609
N 0.135 2.382 0.372
C -0.292 1.637 -0.705
C -0.603 0.376 1.318
H 0.769 -0.569 2.665
O 0.289 2.218 2.661
H -1.470 -1.627 -0.354
O -0.127 1.962 -1.859
H -1.433 0.197 2.000
C -0.021 1.755 1.595
H -2.612 -0.307 -2.238

COC(=O)c1nc(C#N)cc(C2CC2)n1, C10H9N3O2

Rotational constants (GHz): 0.642, 0.509, 0.294

24
COC(=O)c1nc(C#N)cc(C2CC2)n1
C -0.350 -1.995 -3.976
H -0.969 -1.476 2.366
H -1.166 -1.432 -4.420
C -1.849 0.506 2.719
H -0.739 -2.921 -3.560
H -2.315 1.065 3.516
C 1.364 1.431 0.955
C 2.990 2.158 -0.725
N 1.267 0.635 -1.303
N -0.347 -0.077 0.301
C 0.240 0.657 1.251
C 0.196 -0.049 -0.912
H -2.389 0.456 1.786
C -0.344 0.626 2.598
O -1.685 -1.170 -1.870
C 1.833 1.380 -0.347
O 0.286 -1.221 -2.951
H 0.424 -2.194 -4.707
N 3.918 2.798 -0.981
H -0.863 -0.912 4.109
H 0.167 1.225 3.337
C -0.994 -0.658 3.069
C -0.523 -0.875 -1.954
H 1.849 2.042 1.701

O=C(CS)SCc1ccc(C(F)(F)F)cc1, C10H9F3OS2

Rotational constants (GHz): 1.094, 0.150, 0.143

25
O=C(CS)SCc1ccc(C(F)(F)F)cc1
H 4.217 3.448 0.196
S 0.533 1.811 1.833
O 1.993 1.968 -0.359
H -2.402 -0.026 1.573
C -0.400 -0.021 -1.159
C -0.721 1.821 0.522
C -1.019 0.447 -0.001
C 1.993 1.897 0.846
C 3.266 1.881 1.662
C -1.913 -0.383 0.676
C -1.561 -2.115 -0.948
F -3.022 -3.957 -1.071
H -1.603 2.272 0.973
C -0.670 -1.298 -1.633
H -2.881 -2.298 0.734
H 3.896 1.070 1.303
C -1.813 -3.512 -1.432
S 4.130 3.466 1.531
H 0.299 0.617 -1.681
C -2.184 -1.661 0.210
H -0.196 -1.654 -2.536
F -0.917 -4.377 -0.932
F -1.735 -3.602 -2.764
H -0.345 2.475 -0.262
H 3.056 1.731 2.719

N#CC=C=Cc1ccc(Cl)cc1, C10H6ClN

Rotational constants (GHz): 2.444, 0.303, 0.279

18
N#CC=C=Cc1ccc(Cl)cc1
C -0.506 0.302 0.124
H -2.422 1.266 0.211
C 0.185 -0.892 0.348
C 0.170 1.506 -0.380
Cl -2.669 -3.340 1.669
H 0.054 -2.938 0.995
C 2.744 1.693 -0.839
H 3.424 2.021 -0.063
C -1.842 -1.942 1.078
H 1.245 -0.945 0.143
C 3.317 1.362 -2.109
H -0.448 2.377 -0.569
H -3.610 -0.733 1.062
C -1.875 0.349 0.384
C -0.476 -2.013 0.824
C -2.550 -0.769 0.861
C 1.453 1.604 -0.617
N 3.806 1.093 -3.124

CO[C@H]1C(=O)NC(=O)[C@H]1C=O, C6H7NO4

Rotational constants (GHz): 1.423, 1.096, 0.687

18
CO[C@H]1C(=O)NC(=O)[C@H]1C=O
O -0.437 -2.559 0.407
O 1.449 2.832 0.021
H 2.186 0.426 -0.275
H 0.074 -2.137 -2.150
C 0.851 -0.208 -1.802
H -2.030 -1.029 1.619
C -1.728 0.007 1.765
H -1.172 0.093 2.701
O -0.937 0.475 0.679
C 0.284 -0.214 0.537
C 1.124 0.530 -0.502
H -0.043 2.294 -1.218
C 0.808 2.012 -0.582
H 0.783 -0.336 1.501
H -2.602 0.648 1.801
N 0.294 -1.431 -1.465
O 1.087 0.171 -2.918
C 0.009 -1.573 -0.119

CO[C@H]1C(=O)NC(=O)[C@@H]1C=O, C6H7NO4

Rotational constants (GHz): 1.439, 1.040, 0.689

18
CO[C@H]1C(=O)NC(=O)[C@@H]1C=O
C 1.722 0.187 2.043
N -1.498 1.330 -0.670
H -0.496 -2.111 -2.478
H -2.192 2.049 -0.799
C -0.802 1.161 0.518
O 1.445 0.225 0.648
O -0.357 -2.725 -0.565
H 1.151 0.943 2.579
O -1.608 0.424 -2.785
C -0.021 -0.420 -1.127
C -0.314 -1.878 -1.418
C 0.109 -0.061 0.343
O -0.912 1.861 1.489
C -1.130 0.464 -1.681
H -0.274 -0.876 0.967
H 0.898 -0.152 -1.656
H 2.784 0.383 2.147
H 1.492 -0.803 2.445